Calculated positions (Å) and forces (eV/Å, ±0.009), distorted molecules. Atoms in the order of the SMILES, hydrogens last

O=N[C@@H](CCl)c1ccco1:

Energy above the relaxed shape: 0.763 eV

16
positions, forces
O 2.499 -0.242 -1.719 0.024 -0.027 -0.043
N 2.022 0.339 -0.783 -0.017 0.039 0.035
C 1.077 -0.527 0.028 -0.023 -0.042 -0.038
C 1.468 -0.384 1.484 -0.001 -0.030 0.016
Cl 3.080 -1.087 1.765 -0.019 0.010 -0.006
C -0.298 -0.036 -0.229 -0.566 -0.042 -0.285
C -1.290 -0.478 -1.043 -1.869 0.576 -0.515
C -2.489 0.440 -0.947 10.855 0.922 5.976
C -1.955 1.368 0.008 -1.759 -1.254 -1.828
O -0.688 1.097 0.422 -0.796 0.008 -0.380
H 1.175 -1.554 -0.323 0.002 -0.008 -0.001
H 0.763 -0.906 2.123 0.011 0.007 -0.013
H 1.513 0.663 1.764 0.000 0.022 0.011
H -1.249 -1.347 -1.676 0.160 -0.085 0.019
H -3.334 0.413 -1.371 -6.102 -0.186 -3.066
H -2.409 2.240 0.438 0.099 0.090 0.118

CC(=O)NCc1ccco1:

Energy above the relaxed shape: 1.563 eV

19
positions, forces
C -2.895 -1.184 -0.605 3.223 -3.077 5.844
C -1.930 -0.353 0.341 -3.419 3.341 -2.702
O -2.244 0.890 0.499 1.740 -3.990 0.296
N -0.837 -0.973 0.753 0.246 1.882 1.335
C 0.168 -0.235 1.436 1.477 2.461 -2.812
C 1.183 0.447 0.399 -1.557 -3.323 2.738
C 1.304 1.668 -0.077 3.555 -2.025 -3.341
C 2.388 1.555 -1.102 -0.041 -3.523 3.072
C 2.933 0.268 -0.933 -2.559 1.684 0.028
O 2.110 -0.455 -0.068 0.647 1.289 -0.289
H -2.509 -2.276 -0.536 -0.971 1.549 -0.384
H -3.820 -1.108 -0.116 -1.462 -0.002 0.105
H -2.855 -0.867 -1.537 0.039 1.670 -4.100
H -0.608 -1.880 0.525 -0.030 -2.006 -0.826
H -0.285 0.569 1.959 -0.482 0.592 0.594
H 0.726 -0.834 2.071 0.926 -1.212 1.201
H 0.723 2.460 0.060 -2.314 2.980 0.727
H 2.783 2.266 -1.722 0.769 1.740 -1.257
H 3.723 -0.296 -1.374 0.215 -0.030 -0.229

C[C@@H]1C(=O)NC(=O)[C@H]1Cl:

Energy above the relaxed shape: 4.815 eV

15
positions, forces
C 1.438 -0.760 0.779 2.075 7.781 0.032
C 0.663 0.323 -0.225 4.141 -1.697 1.278
C -0.107 1.171 0.728 -4.395 -0.412 -1.614
O 0.055 2.100 1.460 0.603 -1.004 -0.442
N -1.609 0.606 0.434 11.595 6.286 5.742
C -1.690 -0.189 -0.492 14.974 1.338 -0.304
O -2.643 -0.595 -0.700 -19.379 -10.059 -7.174
C -0.292 -0.547 -1.127 0.799 4.243 1.718
Cl -0.230 0.219 -2.675 -0.336 0.280 -1.766
H 0.803 -1.298 1.279 -3.749 -3.100 2.647
H 2.050 -0.120 1.579 -1.311 -1.283 -1.667
H 2.123 -1.309 0.291 2.139 -1.902 -2.017
H 1.562 0.912 -0.734 -2.271 -1.198 0.769
H -2.211 1.076 0.931 -4.662 2.355 2.653
H 0.104 -1.509 -1.227 -0.223 -1.628 0.145

CSC(C(=O)O)C(=O)O:

Energy above the relaxed shape: 1.191 eV

15
positions, forces
C 0.463 0.657 -1.852 -0.747 1.084 1.323
S 0.589 1.685 -0.322 -0.189 -1.283 -0.064
C 0.313 0.347 0.893 -0.153 -0.570 1.690
C 1.323 -0.888 0.707 -9.146 0.810 -3.871
O 2.353 -0.792 1.127 7.562 -0.425 2.682
O 0.786 -1.880 -0.096 3.052 0.103 1.197
C -1.184 -0.044 0.848 -0.513 0.452 -0.283
O -1.682 -0.928 0.131 0.875 1.892 1.772
O -1.940 0.807 1.653 6.944 0.384 -0.839
H 0.602 1.420 -2.552 0.233 1.038 -1.464
H 1.304 0.008 -1.903 0.141 -0.907 -0.041
H -0.555 0.279 -1.997 0.557 -0.415 0.234
H 0.587 0.764 1.933 -0.667 -0.476 -1.685
H -0.140 -1.740 -0.171 -1.696 0.326 -0.229
H -2.753 0.498 1.582 -6.253 -2.017 -0.423